Calculated enthalpies of isomers (gas phase, 298.15 K, machine-learned potential, ±1.4 kJ/mol):

C11H12O3S

isomer	enthalpy above the lowest of these (kJ/mol)
C[S@](=O)CC(=O)/C=C(\O)c1ccccc1	0.0
C[S@](=O)CC(=O)/C=C(/O)c1ccccc1	56.1

C17H30N4O2

isomer	enthalpy above the lowest of these (kJ/mol)
CN[C@]1(C(C)=O)CC[C@@H](C(=O)N[C@]23CCCC[C@@H]2CNCC3)N1	0.0
CN[C@]1(C(C)=O)CC[C@@H](C(=O)N[C@@]23CCCC[C@H]2CNCC3)N1	6.5
CN[C@]1(C(C)=O)CC[C@@H](C(=O)N[C@]23CCCC[C@H]2CNCC3)N1	12.2
CN[C@]1(C(C)=O)CC[C@H](C(=O)N[C@@]23CCCC[C@H]2CNCC3)N1	23.5

C6H9NO4

isomer	enthalpy above the lowest of these (kJ/mol)
O=C(O)N1C[C@H](CO)CC1=O	0.0
CC(=O)C/C=C(\O)C[N+](=O)[O-]	413.0